One bond to hydrogen stretched or pressed: calculated positions (Å) and forces (eV/Å, ±0.009); atoms in the order of the SMILES, hydrogens last

molecule,bond,relaxed length (Å),length (Å),"force on H, away from its neighbour (eV/Å)",energy above the relaxed shape (eV)
COCN(C=O)C[SiH3],Si8–H18,1.473,1.355,2.869,0.155

## COCN(C=O)C[SiH3]

atom x y z Fx Fy Fz
C1 -1.441 2.234 0.316 -0.022 -0.004 0.011
O2 -1.454 1.242 -0.693 -0.006 0.008 -0.003
C3 -0.172 0.767 -1.003 0.013 -0.001 0.003
N4 0.438 0.036 0.073 0.030 0.003 0.011
C5 1.465 0.557 0.794 -0.023 0.012 -0.017
O6 1.974 0.022 1.758 0.010 -0.015 0.004
C7 -0.160 -1.231 0.486 -0.053 0.007 0.001
Si8 0.585 -2.680 -0.463 -2.704 0.122 -0.497
H9 -0.803 3.074 0.027 0.009 0.008 -0.009
H10 -2.463 2.581 0.428 0.002 0.000 0.000
H11 -1.090 1.833 1.269 0.004 -0.003 0.003
H12 0.499 1.591 -1.265 -0.004 0.004 -0.002
H13 -0.306 0.115 -1.864 0.001 -0.008 -0.009
H14 1.800 1.530 0.406 0.000 -0.001 -0.002
H15 0.032 -1.356 1.551 -0.004 -0.003 0.000
H16 -1.238 -1.163 0.341 -0.004 0.006 0.008
H17 -0.067 -3.938 -0.051 -0.037 -0.008 -0.001
H18 1.917 -2.740 -0.223 2.821 -0.130 0.509
H19 0.366 -2.473 -1.910 -0.033 0.005 -0.014